# Fish of single atoms of Be and O, Be7O8, computed

Start (Å):
O 4.01 -0.02 -0.12
Be 2.69 0.62 0.00
Be 1.54 1.18 0.11
O 0.20 1.87 0.03
Be -0.88 1.35 -0.08
O -1.89 0.31 0.00
O -3.16 -0.88 -0.00
Be -4.07 -1.40 0.06
O -4.00 0.05 0.03
Be -3.99 1.42 -0.05
O -3.00 0.60 0.01
O -0.87 -1.17 0.02
Be 0.25 -1.92 -0.01
O 1.63 -1.19 -0.02
Be 2.79 -0.63 -0.06

Relaxed: Be7O8
Energy released: 1232 kcal/mol, ±2%

Relaxed positions (Å):
O (2.72, 0.60, 1.16); Be (2.22, 1.91, 1.08); Be (0.73, 3.22, 0.61); O (-0.56, 3.50, 0.10); Be (-1.46, 2.54, -0.45); O (-1.68, 1.41, -1.55); O (-3.78, -3.06, -0.23); Be (-2.35, -2.67, -0.31); O (-1.66, -1.29, -0.49); Be (-1.97, 0.12, -0.73); O (-2.60, 1.46, -0.25); O (-0.96, -3.51, -0.18); Be (-0.30, -2.00, -0.04); O (0.97, -1.49, 0.38); Be (1.93, -0.54, 0.79)

---

# Star of single atoms of Al, Cl and H, Al10H8Cl2

Start (Å):
Cl -0.55 4.56 0.06
Al -1.04 2.79 -0.12
Al -1.68 1.12 0.08
H -2.15 -0.59 0.01
H -2.73 -2.32 -0.06
H -3.34 -3.81 0.07
H -1.58 -3.59 -0.00
Cl -0.14 -2.44 0.03
H 1.29 -1.47 0.04
Al 2.71 -0.44 -0.07
Al 4.16 0.70 0.09
Al 5.57 1.66 -0.05
Al 2.67 1.89 -0.01
H 0.87 1.98 -0.04
H -2.65 1.99 0.02
H -4.49 1.98 0.00
Al -4.26 0.67 0.03
Al 1.69 -3.48 0.08
Al 3.13 -4.65 -0.01
Al 2.82 -2.39 0.06

Relaxed: Al8H2Cl, Al2H3, H2 (hydrogen) and HCl (hydrogen chloride)
Energy released: 41.0 eV, ±2%

Relaxed positions (Å):
Cl (-0.42, 3.86, 0.51); Al (0.33, 2.06, -0.31); Al (-1.13, 0.73, -1.93); H (-0.83, -0.27, -3.13); H (-3.87, -3.63, 0.76); H (-4.50, -3.89, 0.43); H (-1.89, -1.05, 0.41); Cl (-1.46, -1.68, 1.48); H (1.37, -0.44, 2.75); Al (1.53, 0.29, 1.19); Al (3.62, -0.77, 0.13); Al (5.54, 1.07, -0.48); Al (3.11, 2.00, 0.01); H (1.80, 2.39, -1.12); H (-2.66, 1.41, -2.35); H (-5.00, 0.38, -1.62); Al (-3.46, 0.14, -1.33); Al (1.47, -3.65, 1.44); Al (3.98, -3.26, 0.91); Al (2.74, -1.51, 2.48)

Heated to 2200 K, 1.5 ps at each temperature: Al8H5Cl, AlCl, H2 and AlH

---

# Wheel of single atoms of C and N, C22N4

Start (Å):
C 3.85 0.18 -0.13
C 3.51 1.26 0.03
C 2.89 2.44 0.01
C 1.85 3.40 0.04
C 0.67 3.74 0.06
C -0.76 3.79 0.09
C -1.87 3.25 0.00
C -2.81 2.44 0.07
C -3.47 1.29 0.11
C -3.80 0.00 0.02
C -3.58 -1.33 0.02
C -2.94 -2.37 -0.04
C -1.94 -3.33 -0.03
C -0.64 -3.71 0.02
C 0.63 -3.66 -0.11
C 1.93 -3.32 -0.02
C 2.86 -2.42 -0.09
C 3.55 -1.32 -0.01
N -1.29 0.03 0.00
N -0.02 -0.07 0.04
N 1.21 -0.07 0.02
N 2.58 0.11 -0.10
C -0.10 -2.57 0.07
C -0.10 -1.27 0.00
C 0.05 1.29 0.08
C -0.02 2.57 0.01

Relaxed: C22N4
Energy released: 764 kcal/mol, ±2%

Relaxed positions (Å):
C (3.55, -0.55, -0.48); C (3.60, 1.77, -0.00); C (3.21, 2.91, 0.22); C (2.35, 3.98, 0.15); C (1.20, 3.50, 0.03); C (-1.06, 2.64, 0.24); C (-2.19, 2.55, 0.71); C (-3.16, 1.85, 1.32); C (-3.92, 0.96, 1.74); C (-3.99, -0.35, 1.95); C (-3.83, -1.59, 1.91); C (-2.93, -2.47, 1.45); C (-2.01, -3.10, 0.90); C (-0.90, -2.91, 0.13); C (0.44, -3.07, -0.29); C (1.75, -3.46, -0.29); C (2.82, -2.82, -0.33); C (3.63, -1.78, -0.58); N (-0.46, -0.30, -2.65); N (-0.61, 0.55, -1.17); N (1.66, 0.47, -0.91); N (3.00, 0.64, -0.49); C (-0.34, -2.05, -0.79); C (-0.43, -0.80, -1.51); C (0.61, 1.25, -0.80); C (0.23, 2.56, -0.27)

Heated to 2200 K, 1.5 ps at each temperature: C20N2 and C2N2